Computed conformers of COC(=O)[C@H]1CC[C@H](c2ccco2)C1=O (isolated molecules, atoms numbered as in the SMILES, hydrogens last, from a machine-learned potential, ±0.1 kcal/mol)

{"conformer": "1", "shape": "C1-O2-C3-O4 -3°; O2-C3-C5-C6 148°; C7-C8-C9-C10 129°", "relative_energy_kcal_per_mol": 0.00}
{"conformer": "2", "shape": "C1-O2-C3-O4 -3°; O2-C3-C5-C6 148°; C7-C8-C9-C10 -123°", "relative_energy_kcal_per_mol": 0.29}
{"conformer": "3", "shape": "C1-O2-C3-O4 -3°; O2-C3-C5-C6 143°; C7-C8-C9-C10 -128°", "relative_energy_kcal_per_mol": 0.30}
{"conformer": "4", "shape": "C1-O2-C3-O4 2°; O2-C3-C5-C6 -61°; C7-C8-C9-C10 -121°", "relative_energy_kcal_per_mol": 1.07}
{"conformer": "5", "shape": "C1-O2-C3-O4 1°; O2-C3-C5-C6 -64°; C7-C8-C9-C10 -137°", "relative_energy_kcal_per_mol": 1.57}